**Calculated isomers (gas phase, 298.15 K)**

C7H15ClO (±0.018 eV):

isomer	enthalpy above the lowest of these (eV)
CC(C)C[C@@H](Cl)CCO	0.000
COCC[C@@H](Cl)C(C)C	0.383

C10H6N6O4 (±0.04 eV):

isomer	enthalpy above the lowest of these (eV)
O=Cc1nnnc2c1O[C@@H](OC(=O)c1ncccn1)N2	0.000
O=C(Oc1cnno1)c1c(NO)nnc2ccncc12	2.068

C12H16ClN3 (±0.011 eV):

isomer	enthalpy above the lowest of these (eV)
Clc1ncn(CC2CC2)c1/N=C/C1CCC1	0.000
Clc1ncn(CC2CC2)c1/N=C\C1CCC1	0.067

C16H28F3NO2 (±0.04 eV):

isomer	enthalpy above the lowest of these (eV)
CC(C)(C)[C@@H]1CCC[C@](C(=O)O)(C(C)(C)C)N[C@H]1C(F)(F)F	0.000
CC(C)(C)[C@@H]1OCCNC[C@H]1CC1(OC(F)(F)F)CCCC1	0.989

C13H17NO2 (±0.011 eV):

isomer	enthalpy above the lowest of these (eV)
COc1ccc(CC(=O)/N=C/C(C)C)cc1	0.000
COc1ccc(CC(=O)/N=C\C(C)C)cc1	0.001

C7H13F3N2O3S (±0.011 eV):

isomer	enthalpy above the lowest of these (eV)
NS(=O)(=O)[C@@H]1CC[C@H](CNO)[C@H]1C(F)(F)F	0.000
NS(=O)(=O)[C@@H]1CC[C@@H](CNO)[C@H]1C(F)(F)F	0.089
NS(=O)(=O)[C@@H]1CC[C@@H](CNO)[C@@H]1C(F)(F)F	0.163
NS(=O)(=O)[C@@H]1CC[C@H](CNO)[C@@H]1C(F)(F)F	0.288